Electron affinities of radicals, calculated (isolated molecules, 298.15 K, ±2 kJ/mol)

{"radical": "[NH]CCC=Cc1cccc(C(=O)O)c1", "anion": "[NH-]CCC=Cc1cccc(C(=O)O)c1", "electron_affinity_kj_per_mol": 108}
{"radical": "NCCC=Cc1cccc(C([O])=O)c1", "anion": "NCCC=Cc1cccc(C(=O)[O-])c1", "electron_affinity_kj_per_mol": 359}
{"radical": "[NH]NCC(=O)c1ccc(Br)cc1C(F)(F)F", "anion": "[NH-]NCC(=O)c1ccc(Br)cc1C(F)(F)F", "electron_affinity_kj_per_mol": 126}
{"radical": "N[N]CC(=O)c1ccc(Br)cc1C(F)(F)F", "anion": "N[N-]CC(=O)c1ccc(Br)cc1C(F)(F)F", "electron_affinity_kj_per_mol": 150}
{"radical": "NN[CH]C(=O)c1ccc(Br)cc1C(F)(F)F", "anion": "NN[CH-]C(=O)c1ccc(Br)cc1C(F)(F)F", "electron_affinity_kj_per_mol": 187}
{"radical": "[O]CCC(CO)CO", "anion": "[O-]CCC(CO)CO", "electron_affinity_kj_per_mol": 262}
{"radical": "[O]CC(CO)CCO", "anion": "[O-]CC(CO)CCO", "electron_affinity_kj_per_mol": 304}
{"radical": "[O]B(O)C(=O)C(=O)[SiH3]", "anion": "O=C([SiH3])C(=O)B([O-])O", "electron_affinity_kj_per_mol": 339}